Molecules in contact (calculated, isolated molecules, best geometry found, against the relaxed molecules far apart, machine-learned potential, ±0.4 kJ/mol)

| pair | interaction energy (kJ/mol) | closest contact |
| --- | --- | --- |
| CC#CCO[SiH3] with chloroform, ClC(Cl)Cl | -20.4 | H···H 2.56 Å |
| C1CNOC1 with fluorobenzene, Fc1ccccc1 | -25.4 | H···C 2.67 Å |
| CSCC(=O)S with methane, C | -8.2 | H···H 2.67 Å |